Isomers (computed, isolated molecules, 298.15 K)

C10H15N3O3S (±1.1 kJ/mol):

| isomer | enthalpy above the lowest of these (kJ/mol) |
| --- | --- |
| CC(=O)N[C@H]1CC[C@@H](S(=O)(=O)c2cn[nH]c2)C1 | 0.0 |
| CC(=O)N[C@H]1CC[C@H](S(=O)(=O)c2cn[nH]c2)C1 | 9.7 |

C14H22N2OS (±1.2 kJ/mol):

| isomer | enthalpy above the lowest of these (kJ/mol) |
| --- | --- |
| C[C@H](O[C@@H]1CC[C@H]1SCc1ccncc1)N(C)C | 0.0 |
| C[C@H](O[C@H]1CC[C@@H]1SCc1ccncc1)N(C)C | 1.7 |
| C[C@H](O[C@H]1CC[C@H]1SCc1ccncc1)N(C)C | 9.6 |
| C[C@H](O[C@@H]1CC[C@@H]1SCc1ccncc1)N(C)C | 10.3 |

C14H12FN5O (±4 kJ/mol):

| isomer | enthalpy above the lowest of these (kJ/mol) |
| --- | --- |
| Cc1c(NC(=O)Nc2cnccn2)ccc2c(F)c[nH]c12 | 0.0 |
| CC(=O)[C@H](NC#Cc1cncc(C)n1)c1cnc(F)nc1 | 265.7 |

C10H16BN3O3S3 (±1.3 kJ/mol):

| isomer | enthalpy above the lowest of these (kJ/mol) |
| --- | --- |
| OB(O)[C@]1(COc2ncsn2)SCC[C@@H]2SCNC[C@@H]21 | 0.0 |
| OB(O)[C@]1(COc2ncsn2)SCC[C@H]2SCNC[C@@H]21 | 7.4 |
| OB(O)[C@]1(COc2ncsn2)SCC[C@@H]2SCNC[C@H]21 | 11.8 |
| OB(O)[C@]1(COc2ncsn2)SCC[C@H]2SCNC[C@H]21 | 19.3 |

C11H20 (±2 kJ/mol):

| isomer | enthalpy above the lowest of these (kJ/mol) |
| --- | --- |
| CC[C@H]1CCC[C@@H](C2CC2)C1 | 0.0 |
| CC[C@@H]1CC[C@@H](C2CC2)CC1 | 0.2 |
| C=CC1(C)CCCCCCC1 | 20.3 |
| CC(C)[C@H]1CCC[C@@H]1C1CC1 | 22.9 |
| CC(C)(C)[C@H]1CC[C@@H]1C1CC1 | 85.0 |

C14H21N3O5 (±1.3 kJ/mol):

| isomer | enthalpy above the lowest of these (kJ/mol) |
| --- | --- |
| NC(=O)[C@H]1CC[C@](O)(C(=O)N[C@@H]2C[C@H]3CCC[C@]32[N+](=O)[O-])C1 | 0.0 |
| NC(=O)[C@H]1CC[C@@](O)(C(=O)N[C@H]2C[C@H]3CCC[C@]32[N+](=O)[O-])C1 | 3.6 |
| NC(=O)[C@H]1CC[C@](O)(C(=O)N[C@@H]2C[C@@H]3CCC[C@]32[N+](=O)[O-])C1 | 101.4 |

C9H11BO4 (±3 kJ/mol):

| isomer | enthalpy above the lowest of these (kJ/mol) |
| --- | --- |
| O=C(O)CCc1cccc(B(O)O)c1 | 0.0 |
| COC(=O)[C@H](B(O)O)c1ccccc1 | 42.8 |
| COC(=O)Cc1cccc(B(O)O)c1 | 47.7 |
| COc1ccc([C@H]2O[C@@H]2B(O)O)cc1 | 225.0 |
| C=CO[C@H](/C=C/B(O)O)c1ccco1 | 297.1 |

C5H5NO3 (±0.8 kJ/mol):

| isomer | enthalpy above the lowest of these (kJ/mol) |
| --- | --- |
| N#C[C@H]1C[C@H](O)C(=O)O1 | 0.0 |
| N#C[C@H]1C[C@@H](O)C(=O)O1 | 2.6 |